Distorted molecules: calculated positions (Å), relaxed positions (Å), forces (eV/Å, ±0.009) and work on the way back, half of force times distance (eV); atoms in the order of the SMILES, hydrogens last

**C=C/C=C(/C(C)=O)C(=O)B(O)O**

C1: at (-0.232, 1.874, 2.906); relaxed (-0.241, 1.857, 2.904); force (0.054, -0.910, -0.569); work (0.008)
C2: at (-0.328, 0.803, 2.072); relaxed (-0.360, 0.807, 2.079); force (-0.293, 0.507, 0.475); work (0.007)
C3: at (-0.074, 0.966, 0.648); relaxed (-0.078, 0.951, 0.665); force (-0.297, -0.294, 1.358); work (0.014)
C4: at (-0.155, 0.043, -0.316); relaxed (-0.124, 0.002, -0.303); force (0.298, -1.503, -1.019); work (0.029)
C5: at (0.284, 0.422, -1.677); relaxed (0.297, 0.368, -1.679); force (0.408, -2.917, -1.026); work (0.082)
C6: at (0.386, 1.834, -2.057); relaxed (0.384, 1.823, -2.064); force (-0.186, 0.811, 0.510); work (-0.006)
O7: at (0.568, -0.475, -2.522); relaxed (0.565, -0.483, -2.515); force (-0.522, 1.811, 1.528); work (-0.001)
C8: at (-0.569, -1.441, 0.020); relaxed (-0.551, -1.403, 0.027); force (3.217, 2.305, -2.391); work (0.064)
O9: at (-1.427, -1.514, 0.815); relaxed (-1.469, -1.542, 0.829); force (-3.352, -0.917, 2.859); work (0.103)
B10: at (0.169, -2.804, -0.439); relaxed (0.148, -2.795, -0.472); force (0.294, 1.063, -1.489); work (0.026)
O11: at (-0.152, -3.866, 0.258); relaxed (-0.179, -3.870, 0.281); force (-2.168, -0.980, 3.080); work (0.067)
O12: at (0.990, -2.933, -1.488); relaxed (0.988, -2.924, -1.506); force (0.232, 0.659, -0.448); work (0.007)
H13: at (-0.432, 1.791, 3.967); relaxed (-0.440, 1.767, 3.961); force (0.010, 0.016, -0.147); work (0.000)
H14: at (0.074, 2.834, 2.512); relaxed (0.052, 2.830, 2.532); force (-0.032, 0.055, 0.079); work (0.001)
H15: at (-0.672, -0.165, 2.429); relaxed (-0.675, -0.154, 2.455); force (0.197, 0.322, 0.035); work (0.002)
H16: at (0.245, 1.947, 0.403); relaxed (0.259, 1.942, 0.380); force (0.271, 0.800, -0.375); work (0.004)
H17: at (0.510, 1.865, -3.113); relaxed (0.532, 1.877, -3.138); force (0.232, 0.262, -0.734); work (0.013)
H18: at (-0.518, 2.367, -1.763); relaxed (-0.516, 2.366, -1.782); force (0.010, 0.046, -0.085); work (0.001)
H19: at (1.218, 2.318, -1.537); relaxed (1.232, 2.294, -1.569); force (-0.025, -0.096, -0.224); work (0.005)
H20: at (-0.840, -3.619, 0.975); relaxed (-0.834, -3.612, 0.938); force (1.680, -0.583, -1.766); work (0.036)
H21: at (1.007, -2.102, -2.015); relaxed (1.012, -2.104, -2.023); force (-0.028, -0.456, 0.350); work (-0.001)

Sum of the work: 0.462 eV. Energy above the relaxed shape: 0.467 eV

**COOc1cccc(CC(=O)OC)c1**

C1: at (-3.491, 0.183, -1.036); relaxed (-3.499, 0.124, -1.077); force (1.621, -3.573, -1.248); work (0.125)
O2: at (-3.127, 1.295, -0.395); relaxed (-3.167, 1.331, -0.410); force (0.305, 2.979, -0.051); work (0.048)
O3: at (-2.866, 0.951, 0.936); relaxed (-2.938, 0.969, 0.965); force (-3.961, 0.204, 0.553); work (0.152)
C4: at (-1.609, 0.873, 1.192); relaxed (-1.595, 0.812, 1.207); force (-0.415, -2.302, 5.132); work (0.106)
C5: at (-1.316, 0.397, 2.504); relaxed (-1.287, 0.416, 2.507); force (3.224, 0.937, -2.298); work (0.052)
C6: at (0.052, 0.214, 2.780); relaxed (0.041, 0.229, 2.854); force (-2.055, -1.093, 5.121); work (0.193)
C7: at (1.096, 0.425, 1.960); relaxed (1.054, 0.430, 1.919); force (-1.424, 0.616, -3.076); work (0.095)
C8: at (0.687, 0.804, 0.681); relaxed (0.733, 0.829, 0.628); force (2.738, 0.749, -1.754); work (0.119)
C9: at (1.914, 1.090, -0.436); relaxed (1.810, 1.021, -0.413); force (-5.832, -5.308, 0.383); work (0.491)
C10: at (1.865, -0.181, -1.357); relaxed (1.817, -0.157, -1.355); force (-1.004, 2.228, -0.033); work (0.051)
O11: at (1.126, -0.284, -2.297); relaxed (1.117, -0.264, -2.330); force (-0.491, 0.097, -0.549); work (0.012)
O12: at (2.676, -1.137, -1.006); relaxed (2.677, -1.103, -0.950); force (1.752, 2.550, 3.880); work (0.153)
C13: at (2.743, -2.248, -1.712); relaxed (2.683, -2.284, -1.759); force (-4.352, -2.668, -4.115); work (0.275)
C14: at (-0.667, 0.994, 0.325); relaxed (-0.602, 1.024, 0.264); force (5.072, 0.959, -3.485); work (0.286)
H15: at (-4.362, -0.283, -0.679); relaxed (-4.388, -0.325, -0.637); force (-1.188, -0.542, 0.901); work (0.046)
H16: at (-2.655, -0.579, -1.095); relaxed (-2.664, -0.577, -1.053); force (-0.726, 0.585, 0.446); work (0.013)
H17: at (-3.660, 0.382, -2.054); relaxed (-3.698, 0.426, -2.103); force (-0.268, 0.989, -1.273); work (0.058)
H18: at (-2.034, 0.255, 3.220); relaxed (-2.084, 0.265, 3.219); force (-1.628, -0.366, 1.495); work (0.038)
H19: at (0.293, -0.106, 3.867); relaxed (0.289, -0.078, 3.860); force (-0.493, 0.421, -1.841); work (0.013)
H20: at (2.089, 0.222, 2.192); relaxed (2.088, 0.275, 2.192); force (1.421, -0.134, 0.470); work (-0.004)
H21: at (1.605, 1.893, -0.964); relaxed (1.607, 1.911, -1.005); force (-0.343, 2.600, -1.713); work (0.058)
H22: at (2.773, 1.075, 0.043); relaxed (2.782, 1.114, 0.063); force (3.991, 0.616, 2.249); work (0.052)
H23: at (1.634, -2.736, -1.761); relaxed (1.692, -2.729, -1.784); force (2.435, 0.956, -0.229); work (0.077)
H24: at (3.332, -2.979, -1.285); relaxed (3.394, -2.954, -1.291); force (1.564, -1.031, 1.089); work (0.032)
H25: at (3.045, -2.007, -2.751); relaxed (2.990, -2.044, -2.774); force (-0.145, -0.527, 0.449); work (0.009)
H26: at (-0.927, 1.304, -0.663); relaxed (-0.856, 1.334, -0.737); force (0.200, 0.060, -0.507); work (0.027)

Sum of the work: 2.575 eV. Energy above the relaxed shape: 2.585 eV

**S/C=C\C=N\c1ccco1**

S1: at (0.338, -2.288, -2.758); relaxed (0.427, -2.288, -2.682); force (2.516, 0.566, 2.184); work (0.195)
C2: at (-1.194, -1.677, -2.588); relaxed (-1.183, -1.659, -2.697); force (-1.519, -2.210, -4.733); work (0.230)
C3: at (-1.817, -0.825, -1.840); relaxed (-1.759, -0.762, -1.864); force (-2.874, 4.219, 3.701); work (0.005)
C4: at (-1.245, -0.138, -0.652); relaxed (-1.171, -0.092, -0.731); force (2.352, 0.129, -1.415); work (0.146)
N5: at (0.057, -0.191, -0.407); relaxed (0.049, -0.281, -0.341); force (-1.199, -1.344, 1.206); work (0.105)
C6: at (0.508, 0.340, 0.836); relaxed (0.521, 0.394, 0.754); force (0.667, -1.598, -5.073); work (0.169)
C7: at (1.740, 0.291, 1.332); relaxed (1.752, 0.338, 1.336); force (0.678, 1.569, 2.867); work (0.047)
C8: at (1.753, 1.262, 2.548); relaxed (1.712, 1.231, 2.448); force (-3.659, -4.078, -6.593); work (0.468)
C9: at (0.498, 1.654, 2.460); relaxed (0.465, 1.762, 2.461); force (-3.929, 4.376, 2.710); work (0.302)
O10: at (-0.267, 1.214, 1.358); relaxed (-0.281, 1.267, 1.435); force (-0.358, 2.292, 4.298); work (0.229)
H11: at (0.797, -1.547, -1.613); relaxed (0.814, -1.579, -1.600); force (-0.158, -0.856, -1.209); work (0.004)
H12: at (-1.701, -2.077, -3.529); relaxed (-1.778, -2.068, -3.503); force (-0.134, 0.676, 1.475); work (0.027)
H13: at (-2.895, -0.391, -1.960); relaxed (-2.791, -0.510, -2.065); force (1.964, -1.571, -0.482); work (0.221)
H14: at (-1.835, 0.617, -0.144); relaxed (-1.816, 0.601, -0.194); force (-0.453, -0.414, 0.370); work (-0.010)
H15: at (2.495, -0.339, 1.010); relaxed (2.571, -0.272, 0.998); force (1.280, -0.904, -0.551); work (0.022)
H16: at (2.494, 1.436, 3.154); relaxed (2.500, 1.448, 3.147); force (3.496, 1.019, 3.253); work (0.005)
H17: at (-0.087, 2.404, 3.184); relaxed (-0.028, 2.471, 3.098); force (1.329, -1.869, -2.010); work (0.063)

Sum of the work: 2.228 eV. Energy above the relaxed shape: 2.241 eV